Calculated positions (Å), relaxed molecules. Atoms in the order of the SMILES, hydrogens last

C1: at (-0.049, 3.654, 1.942)
C2: at (-0.936, 2.674, 1.808)
C3: at (-0.604, 1.391, 1.128)
O4: at (-1.518, 1.206, 0.109)
C5: at (-1.224, 0.282, -0.864)
C6: at (-0.196, -0.561, -0.915)
C7: at (0.012, -1.496, -2.071)
C8: at (-0.006, -2.946, -1.595)
C9: at (1.327, -1.183, -2.781)
O10: at (-0.781, 0.268, 2.031)
C11: at (0.251, -0.064, 2.813)
F12: at (-0.080, -1.143, 3.499)
F13: at (0.588, 0.896, 3.679)
F14: at (1.363, -0.343, 2.113)
H15: at (-0.306, 4.583, 2.427)
H16: at (0.963, 3.548, 1.573)
H17: at (-1.951, 2.759, 2.173)
H18: at (0.422, 1.377, 0.752)
H19: at (-1.974, 0.325, -1.641)
H20: at (0.529, -0.617, -0.113)
H21: at (-0.808, -1.350, -2.780)
H22: at (-0.954, -3.193, -1.121)
H23: at (0.788, -3.116, -0.867)
H24: at (0.152, -3.630, -2.430)
H25: at (1.485, -1.861, -3.620)
H26: at (2.167, -1.301, -2.093)
H27: at (1.339, -0.160, -3.155)

Bonds of each atom but hydrogen, with their lengths:
C1: C2 1.329, H15 1.079, H16 1.082
C2: C1 1.329, C3 1.490, H17 1.082
C3: C2 1.490, O4 1.381, O10 1.452, H18 1.093
O4: C3 1.381, C5 1.374
C5: O4 1.374, C6 1.330, H19 1.081
C6: C5 1.330, C7 1.501, H20 1.083
C7: C6 1.501, C8 1.526, C9 1.527, H21 1.094
C8: C7 1.526, H22 1.088, H23 1.091, H24 1.091
C9: C7 1.527, H25 1.090, H26 1.092, H27 1.089
O10: C3 1.452, C11 1.337
C11: O10 1.337, F12 1.321, F13 1.336, F14 1.343
F12: C11 1.321
F13: C11 1.336
F14: C11 1.343

Double bonds: C1=C2, C5=C6

SMILES: C=C[C@H](O/C=C/C(C)C)OC(F)(F)F

C1: at (-2.621, 1.348, 2.833)
O2: at (-2.713, -0.029, 2.526)
C3: at (-1.917, -0.390, 1.418)
C4: at (-2.459, 0.136, 0.123)
O5: at (-2.050, 1.448, -0.291)
C6: at (-1.605, 0.333, -1.060)
C7: at (-0.147, 0.039, -1.063)
C8: at (0.321, -1.091, -1.734)
C9: at (1.673, -1.399, -1.734)
C10: at (2.596, -0.581, -1.080)
C11: at (4.061, -0.917, -1.097)
C12: at (2.122, 0.554, -0.429)
C13: at (0.765, 0.865, -0.417)
H14: at (-1.581, 1.637, 3.012)
H15: at (-3.200, 1.508, 3.737)
H16: at (-3.020, 1.971, 2.030)
H17: at (-1.924, -1.480, 1.384)
H18: at (-0.886, -0.052, 1.554)
H19: at (-3.513, -0.062, -0.044)
H20: at (-2.092, 0.246, -2.027)
H21: at (-0.379, -1.736, -2.252)
H22: at (2.020, -2.287, -2.248)
H23: at (4.224, -1.961, -0.829)
H24: at (4.487, -0.761, -2.088)
H25: at (4.613, -0.298, -0.393)
H26: at (2.821, 1.206, 0.078)
H27: at (0.406, 1.747, 0.093)

Bonds of each atom but hydrogen, with their lengths:
C1: O2 1.414, H14 1.094, H15 1.085, H16 1.092
O2: C1 1.414, C3 1.411
C3: O2 1.411, C4 1.499, H17 1.091, H18 1.093
C4: C3 1.499, O5 1.435, C6 1.472, H19 1.085
O5: C4 1.435, C6 1.426
C6: C4 1.472, O5 1.426, C7 1.487, H20 1.086
C7: C6 1.487, C8 1.395, C13 1.390
C8: C7 1.395, C9 1.387, H21 1.084
C9: C8 1.387, C10 1.396, H22 1.083
C10: C9 1.396, C11 1.503, C12 1.392
C11: C10 1.503, H23 1.090, H24 1.090, H25 1.088
C12: C10 1.392, C13 1.392, H26 1.082
C13: C7 1.390, C12 1.392, H27 1.080

Aromatic bonds: C7:C8, C7:C13, C8:C9, C9:C10, C10:C12, C12:C13

SMILES: COC[C@H]1O[C@H]1c1ccc(C)cc1

N1: at (-3.688, -0.873, 1.084)
C2: at (-2.734, -1.086, 0.467)
C3: at (-1.502, -1.388, -0.265)
C4: at (-0.921, -2.685, 0.308)
F5: at (0.145, -3.071, -0.475)
C6: at (-0.503, -0.252, -0.202)
C7: at (0.451, -0.138, -1.212)
C8: at (1.415, 0.857, -1.160)
C9: at (1.408, 1.728, -0.082)
N10: at (2.429, 2.784, -0.018)
O11: at (3.218, 2.862, -0.946)
O12: at (2.423, 3.515, 0.961)
C13: at (0.473, 1.642, 0.935)
C14: at (-0.489, 0.642, 0.867)
H15: at (-1.769, -1.578, -1.306)
H16: at (-0.564, -2.529, 1.325)
H17: at (-1.666, -3.478, 0.289)
H18: at (0.444, -0.833, -2.039)
H19: at (2.163, 0.965, -1.929)
H20: at (0.502, 2.345, 1.752)
H21: at (-1.236, 0.570, 1.645)

Bonds of each atom but hydrogen, with their lengths:
N1: C2 1.156
C2: N1 1.156, C3 1.465
C3: C2 1.465, C4 1.532, C6 1.514, H15 1.091
C4: C3 1.532, F5 1.378, H16 1.089, H17 1.088
F5: C4 1.378
C6: C3 1.514, C7 1.394, C14 1.394
C7: C6 1.394, C8 1.386, H18 1.080
C8: C7 1.386, C9 1.386, H19 1.078
C9: C8 1.386, N10 1.470, C13 1.384
N10: C9 1.470, O11 1.221, O12 1.222
O11: N10 1.221
O12: N10 1.222
C13: C9 1.384, C14 1.389, H20 1.078
C14: C6 1.394, C13 1.389, H21 1.081

Double bond: N10=O11
Triple bond: N1#C2
Aromatic bonds: C6:C7, C6:C14, C7:C8, C8:C9, C9:C13, C13:C14

SMILES: N#C[C@H](CF)c1ccc([N+](=O)[O-])cc1

C1: at (-2.474, -2.717, 1.639)
O2: at (-2.180, -2.127, 0.374)
C3: at (-2.021, -0.783, 0.384)
C4: at (-1.634, -0.300, -0.995)
C5: at (-0.156, -0.004, -1.072)
C6: at (0.777, -1.015, -0.836)
C7: at (2.138, -0.747, -0.880)
C8: at (2.613, 0.537, -1.157)
C9: at (4.087, 0.812, -1.236)
C10: at (1.678, 1.543, -1.388)
C11: at (0.313, 1.276, -1.348)
N12: at (-2.153, -0.127, 1.459)
C13: at (-1.901, 1.309, 1.453)
N14: at (-0.617, 1.672, 2.015)
H15: at (-2.554, -3.782, 1.449)
H16: at (-1.679, -2.507, 2.351)
H17: at (-3.407, -2.323, 2.036)
H18: at (-2.203, 0.591, -1.252)
H19: at (-1.902, -1.081, -1.703)
H20: at (0.431, -2.016, -0.614)
H21: at (2.845, -1.545, -0.693)
H22: at (4.470, 0.585, -2.232)
H23: at (4.639, 0.200, -0.524)
H24: at (4.303, 1.858, -1.028)
H25: at (2.019, 2.550, -1.596)
H26: at (-0.393, 2.079, -1.522)
H27: at (-1.962, 1.746, 0.455)
H28: at (-2.676, 1.772, 2.063)
H29: at (0.127, 1.273, 1.454)
H30: at (-0.531, 1.276, 2.942)

Bonds of each atom but hydrogen, with their lengths:
C1: O2 1.426, H15 1.085, H16 1.088, H17 1.088
O2: C1 1.426, C3 1.353
C3: O2 1.353, C4 1.512, N12 1.266
C4: C3 1.512, C5 1.509, H18 1.088, H19 1.088
C5: C4 1.509, C6 1.396, C11 1.391
C6: C5 1.396, C7 1.388, H20 1.082
C7: C6 1.388, C8 1.397, H21 1.082
C8: C7 1.397, C9 1.502, C10 1.393
C9: C8 1.502, H22 1.091, H23 1.089, H24 1.088
C10: C8 1.393, C11 1.391, H25 1.083
C11: C5 1.391, C10 1.391, H26 1.083
N12: C3 1.266, C13 1.458
C13: N12 1.458, N14 1.448, H27 1.091, H28 1.090
N14: C13 1.448, H29 1.014, H30 1.012

Double bond: C3=N12
Aromatic bonds: C5:C6, C5:C11, C6:C7, C7:C8, C8:C10, C10:C11

SMILES: CO/C(Cc1ccc(C)cc1)=N/CN

C1: at (1.464, -2.930, 3.862)
C2: at (0.713, -2.686, 2.789)
C3: at (1.253, -2.242, 1.461)
C4: at (0.719, -0.897, 1.069)
C5: at (-0.059, -0.675, 0.001)
C6: at (-0.580, 0.633, -0.356)
C7: at (-1.355, 0.869, -1.422)
C8: at (-1.893, 2.219, -1.775)
O9: at (-1.509, 2.638, -3.073)
C10: at (-0.131, 2.935, -3.151)
H11: at (1.025, -3.238, 4.799)
H12: at (2.541, -2.828, 3.824)
H13: at (-0.365, -2.790, 2.855)
H14: at (0.987, -2.968, 0.689)
H15: at (2.344, -2.208, 1.518)
H16: at (0.971, -0.065, 1.720)
H17: at (-0.321, -1.505, -0.648)
H18: at (-0.314, 1.459, 0.298)
H19: at (-1.617, 0.055, -2.090)
H20: at (-1.571, 2.955, -1.029)
H21: at (-2.983, 2.203, -1.792)
H22: at (0.135, 3.733, -2.450)
H23: at (0.064, 3.269, -4.165)
H24: at (0.485, 2.059, -2.933)

Bonds of each atom but hydrogen, with their lengths:
C1: C2 1.332, H11 1.080, H12 1.082
C2: C1 1.332, C3 1.501, H13 1.085
C3: C2 1.501, C4 1.499, H14 1.093, H15 1.093
C4: C3 1.499, C5 1.340, H16 1.086
C5: C4 1.340, C6 1.452, H17 1.086
C6: C5 1.452, C7 1.339, H18 1.087
C7: C6 1.339, C8 1.496, H19 1.085
C8: C7 1.496, O9 1.417, H20 1.096, H21 1.090
O9: C8 1.417, C10 1.412
C10: O9 1.412, H22 1.095, H23 1.085, H24 1.093

Double bonds: C1=C2, C4=C5, C6=C7

SMILES: C=CC/C=C/C=C/COC

C1: at (0.360, 2.740, -1.808)
O2: at (0.781, 1.932, -0.697)
C3: at (-0.087, 1.001, -0.329)
O4: at (-1.169, 0.822, -0.833)
C5: at (0.438, 0.173, 0.825)
C6: at (-0.439, 0.484, 2.042)
O7: at (-0.519, 1.531, 2.623)
N8: at (-1.151, -0.661, 2.342)
C9: at (-0.872, -1.744, 1.532)
O10: at (-1.432, -2.808, 1.561)
C11: at (0.283, -1.347, 0.625)
C12: at (0.046, -1.878, -0.790)
C13: at (1.114, -1.457, -1.693)
N14: at (1.963, -1.072, -2.377)
H15: at (-0.560, 3.262, -1.560)
H16: at (1.169, 3.438, -1.978)
H17: at (0.203, 2.110, -2.679)
H18: at (1.459, 0.471, 1.041)
H19: at (-1.855, -0.687, 3.062)
H20: at (1.171, -1.835, 1.030)
H21: at (0.000, -2.965, -0.755)
H22: at (-0.902, -1.510, -1.181)

Bonds of each atom but hydrogen, with their lengths:
C1: O2 1.437, H15 1.086, H16 1.082, H17 1.086
O2: C1 1.437, C3 1.325
C3: O2 1.325, O4 1.207, C5 1.514
O4: C3 1.207
C5: C3 1.514, C6 1.532, C11 1.541, H18 1.085
C6: C5 1.532, O7 1.200, N8 1.381
O7: C6 1.200
N8: C6 1.381, C9 1.381, H19 1.007
C9: N8 1.381, O10 1.203, C11 1.521
O10: C9 1.203
C11: C5 1.541, C9 1.521, C12 1.530, H20 1.091
C12: C11 1.530, C13 1.461, H21 1.089, H22 1.089
C13: C12 1.461, N14 1.156
N14: C13 1.156

Double bonds: C3=O4, C6=O7, C9=O10
Triple bond: C13#N14

SMILES: COC(=O)[C@H]1C(=O)NC(=O)[C@H]1CC#N

C1: at (-0.042, -1.712, 1.487)
C2: at (-0.369, -0.219, 1.582)
C3: at (-0.075, 0.307, 2.981)
C4: at (0.371, 0.532, 0.504)
C5: at (1.529, 1.264, 0.713)
C6: at (2.186, 1.874, -0.356)
C7: at (1.655, 1.735, -1.622)
N8: at (0.526, 1.048, -1.853)
C9: at (-0.074, 0.478, -0.824)
O10: at (-1.245, -0.186, -1.062)
P11: at (-1.479, -1.029, -2.420)
O12: at (-0.714, -2.264, -2.453)
O13: at (-1.282, 0.015, -3.560)
O14: at (-3.038, -1.215, -2.384)
H15: at (-0.259, -2.109, 0.495)
H16: at (-0.622, -2.273, 2.219)
H17: at (1.016, -1.876, 1.694)
H18: at (-1.434, -0.094, 1.382)
H19: at (-0.267, 1.377, 3.058)
H20: at (0.961, 0.121, 3.266)
H21: at (-0.707, -0.205, 3.705)
H22: at (1.931, 1.359, 1.711)
H23: at (3.091, 2.442, -0.205)
H24: at (2.126, 2.181, -2.486)
H25: at (-0.528, 0.592, -3.304)
H26: at (-3.258, -2.143, -2.269)

Bonds of each atom but hydrogen, with their lengths:
C1: C2 1.531, H15 1.090, H16 1.089, H17 1.090
C2: C1 1.531, C3 1.523, C4 1.508, H18 1.091
C3: C2 1.523, H19 1.090, H20 1.090, H21 1.089
C4: C2 1.508, C5 1.386, C9 1.402
C5: C4 1.386, C6 1.395, H22 1.080
C6: C5 1.395, C7 1.380, H23 1.079
C7: C6 1.380, N8 1.342, H24 1.080
N8: C7 1.342, C9 1.321
C9: C4 1.402, N8 1.321, O10 1.367
O10: C9 1.367, P11 1.615
P11: O10 1.615, O12 1.453, O13 1.558, O14 1.570
O12: P11 1.453
O13: P11 1.558, H25 0.983
O14: P11 1.570, H26 0.961

Double bond: P11=O12
Aromatic bonds: C4:C5, C4:C9, C5:C6, C6:C7, C7:N8, N8:C9

SMILES: CC(C)c1cccnc1OP(=O)(O)O